Tautomers (calculated, isolated molecules, 298.15 K, ±1.5 kJ/mol)

tautomer A: tautomer B | ΔH (A to B) (kJ/mol) | ΔG (A to B) (kJ/mol)
C=COCCC(=C)O: C=COCCC(C)=O | -46 | -52
C=COCC=C(C)O: C=COCCC(C)=O | -40 | -44
C=CC=C(O)C(C)O: C=CCC(O)C(C)=O | -38 | -39
CC=CC(=O)C(C)O: C=CCC(O)C(C)=O | 13 | 14
CC=CC(O)C(C)=O: C=CCC(O)C(C)=O | 5 | 8
C=C(O)C(=O)CCC: C=CCC(O)C(C)=O | 26 | 26
OC1=CC(F)CN1O: O=C1CC(F)CN1O | -81 | -83
CCC1=COCC1=S: CCc1cocc1S | -11 | -15
CCCC(O)=CSC: CCCC(=O)CSC | -27 | -28
CCC=C(O)CSC: CCCC(=O)CSC | -39 | -38
C=C(S)c1ccccc1: CC(=S)c1ccccc1 | -14 | -13